Calculated conformers (isolated molecules, atoms numbered as in the SMILES, hydrogens last, ±0.1 kcal/mol)

C#COB(O)[C@@H]1[C@@H](OC)[C@@H](S(C)(=O)=O)[C@H](O)[C@H]1S(C)(=O)=O:

conformer	shape	ΔE (kcal/mol)
1	C2-O3-B4-O5 1°; O3-B4-O5-H23 -177°; O3-B4-C6-C7 -10°; C6-C7-O8-C9 -78°; C7-C10-S11-C12 64°; hydrogen bond O5-H···O21 1.81 Å; hydrogen bond O16-H···O13 1.97 Å	0.00
2	C2-O3-B4-O5 3°; O3-B4-O5-H23 -178°; O3-B4-C6-C7 -17°; C6-C7-O8-C9 -135°; C7-C10-S11-C12 61°; hydrogen bond O5-H···O21 1.75 Å; hydrogen bond O16-H···O13 2.03 Å	0.59
3	C2-O3-B4-O5 1°; O3-B4-O5-H23 -178°; O3-B4-C6-C7 -11°; C6-C7-O8-C9 -95°; C7-C10-S11-C12 -159°; hydrogen bond O5-H···O20 1.93 Å; hydrogen bond O16-H···O21 2.27 Å	3.79
4	C2-O3-B4-O5 -179°; O3-B4-O5-H23 171°; O3-B4-C6-C7 56°; C6-C7-O8-C9 -73°; C7-C10-S11-C12 -61°; hydrogen bond O16-H···O13 2.14 Å	6.78
5	C2-O3-B4-O5 -5°; O3-B4-O5-H23 6°; O3-B4-C6-C7 68°; C6-C7-O8-C9 -144°; C7-C10-S11-C12 55°; hydrogen bond O16-H···O14 2.17 Å	8.33

C#COB(O)[C@@H]1[C@@H](OC)[C@H](S(C)(=O)=O)[C@H](O)[C@H]1S(C)(=O)=O:

conformer	shape	ΔE (kcal/mol)
1	C2-O3-B4-O5 5°; O3-B4-O5-H23 -6°; O3-B4-C6-C7 151°; C6-C7-O8-C9 -162°; C7-C10-S11-C12 -177°; hydrogen bond O16-H···O21 2.08 Å	0.00
2	C2-O3-B4-O5 1°; O3-B4-O5-H23 179°; O3-B4-C6-C7 5°; C6-C7-O8-C9 -73°; C7-C10-S11-C12 61°; hydrogen bond O5-H···O20 1.94 Å; hydrogen bond O16-H···O13 1.97 Å	1.16
3	C2-O3-B4-O5 -1°; O3-B4-O5-H23 -174°; O3-B4-C6-C7 -22°; C6-C7-O8-C9 -82°; C7-C10-S11-C12 179°; hydrogen bond O5-H···O21 1.96 Å; hydrogen bond O16-H···O20 2.10 Å	1.62
4	C2-O3-B4-O5 3°; O3-B4-O5-H23 -4°; O3-B4-C6-C7 -110°; C6-C7-O8-C9 -165°; C7-C10-S11-C12 -65°; hydrogen bond O16-H···O14 2.01 Å	3.21
5	C2-O3-B4-O5 176°; O3-B4-O5-H23 178°; O3-B4-C6-C7 63°; C6-C7-O8-C9 -132°; C7-C10-S11-C12 163°; hydrogen bond O16-H···O13 1.97 Å	3.91

CO[C@@H](C)Oc1c(C=O)ncnc1C(C)C:

conformer	shape	ΔE (kcal/mol)
1	C1-O2-C3-C4 162°; O2-C3-O5-C6 87°; C3-O5-C6-C7 67°; C6-C7-C8-O9 -4°; N12-C13-C14-C15 -28°	0.00
2	C1-O2-C3-C4 88°; O2-C3-O5-C6 70°; C3-O5-C6-C7 82°; C6-C7-C8-O9 -12°; N12-C13-C14-C15 -60°	0.39
3	C1-O2-C3-C4 157°; O2-C3-O5-C6 82°; C3-O5-C6-C7 59°; C6-C7-C8-O9 -2°; N12-C13-C14-C15 -93°	0.81
4	C1-O2-C3-C4 -44°; O2-C3-O5-C6 73°; C3-O5-C6-C7 -104°; C6-C7-C8-O9 -16°; N12-C13-C14-C15 61°	1.91
5	C1-O2-C3-C4 172°; O2-C3-O5-C6 169°; C3-O5-C6-C7 106°; C6-C7-C8-O9 -7°; N12-C13-C14-C15 -62°	2.98

O=[N+]([O-])CCCCS:

conformer	shape	ΔE (kcal/mol)
1	O1-N2-C4-C5 106°; N2-C4-C5-C6 -57°; C4-C5-C6-C7 -55°; C5-C6-C7-S8 -54°; C6-C7-S8-H17 -60°	0.00
2	O1-N2-C4-C5 -118°; N2-C4-C5-C6 59°; C4-C5-C6-C7 178°; C5-C6-C7-S8 -65°; C6-C7-S8-H17 -66°	0.29
3	O1-N2-C4-C5 122°; N2-C4-C5-C6 -61°; C4-C5-C6-C7 178°; C5-C6-C7-S8 66°; C6-C7-S8-H17 -78°	0.57
4	O1-N2-C4-C5 63°; N2-C4-C5-C6 61°; C4-C5-C6-C7 179°; C5-C6-C7-S8 63°; C6-C7-S8-H17 61°	0.76
5	O1-N2-C4-C5 129°; N2-C4-C5-C6 -72°; C4-C5-C6-C7 72°; C5-C6-C7-S8 64°; C6-C7-S8-H17 -81°	0.88

OCc1cc2cccc(F)c2[nH]1:

conformer	shape	ΔE (kcal/mol)
1	H13-O1-C2-C3 -60°; O1-C2-C3-C4 130°	0.00
2	H13-O1-C2-C3 178°; O1-C2-C3-C4 -179°	1.53
3	H13-O1-C2-C3 53°; O1-C2-C3-C4 20°	2.05

C[S@@](=O)/C=C/[C@@H]1C[C@@H]1[Si](C)(C)C:

conformer	shape	ΔE (kcal/mol)
1	C1-S2-C4-C5 -116°; C4-C5-C6-C7 -149°; C7-C8-Si9-C10 -133°	0.00
2	C1-S2-C4-C5 123°; C4-C5-C6-C7 -149°; C7-C8-Si9-C10 -9°	1.80
3	C1-S2-C4-C5 -125°; C4-C5-C6-C7 -35°; C7-C8-Si9-C10 -34°	1.82